Calculated vibrations (isolated molecules, harmonic)

CCNS(=O)(=O)[C@H](N(C)COC)C(C)(C)[C@]1([N+](=O)[O-])C[C@@H]1C#N, C13H24N4O5S

Vibrational wavenumbers, cm⁻¹: 38, 43, 50, 61, 65, 78, 89, 98, 109, 120, 140, 154, 176, 182, 187, 196, 204, 216, 227, 232, 246, 261, 267, 281, 288, 300, 309, 327, 330, 369, 371, 379, 390, 401, 449, 466, 485, 517, 532, 539, 562, 590, 616, 679, 715, 730, 761, 800, 812, 818, 870, 889, 894, 922, 946, 956, 966, 974, 984, 993, 1033, 1068, 1072, 1092, 1101, 1103, 1117, 1141, 1146, 1152, 1155, 1171, 1180, 1186, 1194, 1207, 1222, 1234, 1259, 1262, 1301, 1314, 1336, 1380, 1386, 1390, 1392, 1397, 1410, 1414, 1420, 1430, 1440, 1467, 1474, 1481, 1485, 1492, 1499, 1500, 1504, 1506, 1511, 1515, 1520, 1524, 1524, 1526, 1534, 1599, 2295, 2987, 2995, 3002, 3035, 3044, 3053, 3061, 3062, 3070, 3090, 3100, 3112, 3130, 3139, 3140, 3144, 3148, 3156, 3160, 3178, 3181, 3182, 3280, 3490
Zero-point energy: 10.579 eV
Entropy at 298.15 K (vibrations below 60 cm^-1 counted as 60): 704.3 J/(mol K)
Rotational constants (GHz): 0.397, 0.196, 0.161

C/N=C(/CCCl)OC, C5H10ClNO

Vibrational wavenumbers, cm⁻¹: 40, 85, 91, 120, 127, 204, 209, 244, 296, 348, 496, 591, 632, 754, 794, 831, 1021, 1062, 1093, 1105, 1112, 1168, 1176, 1179, 1199, 1244, 1292, 1317, 1401, 1443, 1478, 1487, 1495, 1498, 1510, 1514, 1515, 1744, 3028, 3043, 3052, 3091, 3091, 3121, 3126, 3137, 3161, 3191
Zero-point energy: 4.089 eV
Entropy at 298.15 K (vibrations below 60 cm^-1 counted as 60): 417.7 J/(mol K)
Rotational constants (GHz): 2.774, 0.815, 0.640